Computed effects of one substituent (gas phase, 298.15 K, ±0.6 kcal/mol):

**Bond dissociation enthalpy**

| substituent | molecule | product | bond dissociation enthalpy (kcal/mol) |
| --- | --- | --- | --- |
| carbamoyl | CC(=O)Oc1ccc2ccc(C(N)=O)cc2n1 | CC(=O)Oc1ccc2ccc(C(N)=O)[c]c2n1 + [H] | 113.1 |
| acetyl | CC(=O)Oc1ccc2ccc(C(C)=O)cc2n1 | CC(=O)Oc1ccc2ccc(C(C)=O)[c]c2n1 + [H] | 114.2 |
| cyclopropyl | CC(=O)Oc1ccc2ccc(C3CC3)cc2n1 | CC(=O)Oc1ccc2ccc(C3CC3)[c]c2n1 + [H] | 114.8 |
| isopropyl | CC(=O)Oc1ccc2ccc(C(C)C)cc2n1 | CC(=O)Oc1ccc2ccc(C(C)C)[c]c2n1 + [H] | 114.8 |
| ethyl | CCc1ccc2ccc(OC(C)=O)nc2c1 | CCc1[c]c2nc(OC(C)=O)ccc2cc1 + [H] | 115.0 |
| aminomethyl | CC(=O)Oc1ccc2ccc(CN)cc2n1 | CC(=O)Oc1ccc2ccc(CN)[c]c2n1 + [H] | 115.0 |
| methyl | CC(=O)Oc1ccc2ccc(C)cc2n1 | CC(=O)Oc1ccc2ccc(C)[c]c2n1 + [H] | 115.0 |
| hydroxymethyl | CC(=O)Oc1ccc2ccc(CO)cc2n1 | CC(=O)Oc1ccc2ccc(CO)[c]c2n1 + [H] | 115.1 |
| methoxy | COc1ccc2ccc(OC(C)=O)nc2c1 | COc1[c]c2nc(OC(C)=O)ccc2cc1 + [H] | 115.4 |
| acetamido | CC(=O)Nc1ccc2ccc(OC(C)=O)nc2c1 | CC(=O)Nc1[c]c2nc(OC(C)=O)ccc2cc1 + [H] | 115.6 |
| formyl | CC(=O)Oc1ccc2ccc(C=O)cc2n1 | CC(=O)Oc1ccc2ccc(C=O)[c]c2n1 + [H] | 115.8 |
| amino | CC(=O)Oc1ccc2ccc(N)cc2n1 | CC(=O)Oc1ccc2ccc(N)[c]c2n1 + [H] | 115.9 |
| hydroxy | CC(=O)Oc1ccc2ccc(O)cc2n1 | CC(=O)Oc1ccc2ccc(O)[c]c2n1 + [H] | 116.0 |
| carboxy | CC(=O)Oc1ccc2ccc(C(=O)O)cc2n1 | CC(=O)Oc1ccc2ccc(C(=O)O)[c]c2n1 + [H] | 116.2 |
| bromo | CC(=O)Oc1ccc2ccc(Br)cc2n1 | CC(=O)Oc1ccc2ccc(Br)[c]c2n1 + [H] | 116.3 |
| trifluoromethyl | CC(=O)Oc1ccc2ccc(C(F)(F)F)cc2n1 | CC(=O)Oc1ccc2ccc(C(F)(F)F)[c]c2n1 + [H] | 116.7 |
| chloro | CC(=O)Oc1ccc2ccc(Cl)cc2n1 | CC(=O)Oc1ccc2ccc(Cl)[c]c2n1 + [H] | 116.8 |
| cyano | CC(=O)Oc1ccc2ccc(C#N)cc2n1 | CC(=O)Oc1ccc2ccc(C#N)[c]c2n1 + [H] | 116.9 |
| fluoro | CC(=O)Oc1ccc2ccc(F)cc2n1 | CC(=O)Oc1ccc2ccc(F)[c]c2n1 + [H] | 117.8 |
| nitro | CC(=O)Oc1ccc2ccc([N+](=O)[O-])cc2n1 | CC(=O)Oc1ccc2ccc([N+](=O)[O-])[c]c2n1 + [H] | 118.0 |

**Proton affinity**

| substituent | molecule | product | proton affinity (kcal/mol) |
| --- | --- | --- | --- |
| trifluoromethyl | NCC(CC(F)(F)F)Oc1ccccc1 | [NH3+]CC(CC(F)(F)F)Oc1ccccc1 | 221.1 |
| H | CC(CN)Oc1ccccc1 | CC(C[NH3+])Oc1ccccc1 | 222.6 |
| chloro | NCC(CCl)Oc1ccccc1 | [NH3+]CC(CCl)Oc1ccccc1 | 224.2 |
| trimethylsilyl | C[Si](C)(C)CC(CN)Oc1ccccc1 | C[Si](C)(C)CC(C[NH3+])Oc1ccccc1 | 225.3 |
| propargyl | C#CCCC(CN)Oc1ccccc1 | C#CCCC(C[NH3+])Oc1ccccc1 | 227.8 |
| fluoromethyl | NCC(CCF)Oc1ccccc1 | [NH3+]CC(CCF)Oc1ccccc1 | 228.0 |